# Geometry and vibrations (computed, isolated molecules, Å, at the energy minimum)

## N#Cc1ccc(-c2cc(CC(=O)O)no2)cc1, C12H8N2O3

25
C12H8N2O3
H -2.400 -1.700 0.584
H 1.385 5.810 -1.384
C -1.319 -3.493 0.130
H 1.751 -1.195 -0.355
C -0.083 -4.035 -0.225
C -0.341 -1.287 0.139
N 0.159 -6.592 -0.574
C -0.383 2.327 0.530
H 1.453 1.164 -0.010
O -1.694 0.623 0.636
C 0.893 -1.837 -0.217
O 1.454 3.535 -1.308
C -1.446 -2.125 0.311
N -1.631 2.004 0.762
C 0.050 -5.450 -0.417
H 0.610 3.939 1.510
H 1.978 -3.631 -0.674
H -2.171 -4.143 0.261
C 1.026 -3.203 -0.398
C -0.470 0.153 0.325
H -0.883 4.380 0.709
C 0.007 3.762 0.617
C 0.831 4.233 -0.555
O 0.816 5.575 -0.639
C 0.411 1.186 0.244

Frequencies (harmonic, cm-1): 21, 26, 43, 57, 74, 107, 149, 178, 242, 263, 312, 348, 392, 403, 457, 463, 517, 553, 553, 559, 624, 652, 658, 670, 688, 742, 779, 798, 820, 851, 865, 901, 956, 966, 968, 980, 995, 1031, 1039, 1074, 1132, 1162, 1199, 1207, 1224, 1229, 1294, 1306, 1322, 1346, 1413, 1439, 1458, 1474, 1512, 1556, 1605, 1643, 1668, 1821, 2280, 3054, 3131, 3198, 3207, 3215, 3222, 3292, 3770
Zero-point energy: 113.2 kcal/mol
Entropy at 298.15 K (vibrations below 60 cm^-1 counted as 60): 509.0 J/(mol K)
Rotational constants (GHz): 1.674, 0.174, 0.160

## N#Cc1ccc(-c2cc(CC(=O)O)on2)cc1, C12H8N2O3

25
C12H8N2O3
H -0.834 -1.568 2.567
C -0.389 -1.762 -0.786
C 1.263 3.960 -1.263
C -1.298 -3.816 0.071
O 1.606 5.254 -1.406
H 2.275 3.727 0.574
C -1.293 -3.282 1.363
H -1.648 -3.880 2.189
H 0.643 4.309 0.730
H -0.032 -1.177 -1.621
C -0.844 -3.054 -1.004
O 0.732 1.905 1.794
N 0.289 0.598 1.937
N -2.164 -6.226 -0.331
C -0.838 -1.992 1.573
C -1.776 -5.150 -0.150
C 0.796 2.205 0.482
C 0.099 0.149 0.719
H 0.351 1.088 -1.327
H -0.850 -3.473 -1.999
C -0.382 -1.220 0.500
C 1.261 3.587 0.195
O 1.012 3.243 -2.193
C 0.411 1.140 -0.258
H 1.607 5.435 -2.355

Frequencies (harmonic, cm-1): 20, 30, 41, 54, 64, 127, 138, 192, 223, 257, 311, 332, 386, 404, 454, 471, 511, 553, 558, 560, 627, 638, 653, 664, 697, 748, 774, 794, 835, 853, 867, 905, 966, 971, 973, 979, 999, 1030, 1040, 1085, 1133, 1150, 1187, 1201, 1223, 1236, 1262, 1307, 1332, 1338, 1415, 1440, 1454, 1471, 1509, 1568, 1609, 1656, 1664, 1826, 2280, 3058, 3098, 3199, 3204, 3215, 3218, 3308, 3772
Zero-point energy: 113.1 kcal/mol
Entropy at 298.15 K (vibrations below 60 cm^-1 counted as 60): 510.3 J/(mol K)
Rotational constants (GHz): 1.547, 0.176, 0.158

## N#Cc1ccc(-c2cc(CCl)no2)cc1, C11H7ClN2O

22
C11H7ClN2O
H 0.331 1.982 0.344
N -4.975 2.478 2.165
C -0.575 1.413 0.497
O 0.498 -1.920 -0.604
C 1.828 -0.152 -0.670
Cl 5.060 -0.900 -0.424
H -1.676 3.092 1.252
C 3.881 -1.464 -1.641
C 0.584 -0.598 -0.352
H -1.806 -1.729 0.147
N 1.715 -2.370 -1.095
H 2.230 0.839 -0.576
C -1.698 2.041 1.007
C -2.909 -0.053 0.897
C -2.870 1.307 1.208
C -4.035 1.954 1.737
H 4.089 -2.506 -1.854
H -3.819 -0.612 1.056
H 4.042 -0.863 -2.531
C 2.492 -1.317 -1.134
C -0.607 0.052 0.183
C -1.781 -0.676 0.387

Frequencies (harmonic, cm-1): 20, 42, 55, 83, 106, 152, 178, 246, 290, 319, 380, 403, 455, 464, 549, 552, 553, 644, 653, 682, 734, 742, 776, 793, 812, 850, 865, 926, 964, 966, 979, 995, 1030, 1039, 1072, 1132, 1182, 1200, 1211, 1227, 1294, 1299, 1321, 1346, 1439, 1475, 1486, 1511, 1554, 1605, 1642, 1668, 2282, 3103, 3171, 3198, 3207, 3215, 3222, 3280
Zero-point energy: 98.1 kcal/mol
Entropy at 298.15 K (vibrations below 60 cm^-1 counted as 60): 476.3 J/(mol K)
Rotational constants (GHz): 1.941, 0.196, 0.182

## NC(=O)c1cc([C@@H]2CO2)on1, C6H6N2O3

17
C6H6N2O3
O 1.193 1.009 0.303
H -0.029 2.134 2.333
O -0.870 -1.605 -2.718
H -1.635 -0.567 -0.119
N 1.394 0.440 -0.942
H -0.613 0.530 4.181
C 0.300 -0.231 -1.205
C -0.413 1.154 2.075
C -0.744 0.216 3.154
H 2.019 -0.373 -3.055
C -0.030 0.652 0.747
N 1.214 -0.916 -3.308
H 1.169 -1.389 -4.190
C -0.655 -0.133 -0.162
C 0.149 -0.986 -2.482
O -1.765 0.908 2.435
H -0.684 -0.845 2.953

Frequencies (harmonic, cm-1): 43, 68, 102, 118, 215, 222, 253, 356, 417, 446, 515, 565, 641, 655, 695, 715, 791, 851, 876, 900, 972, 991, 1011, 1034, 1095, 1103, 1132, 1164, 1173, 1234, 1272, 1337, 1433, 1506, 1511, 1530, 1625, 1650, 1772, 3119, 3160, 3222, 3301, 3603, 3746
Zero-point energy: 77.4 kcal/mol
Entropy at 298.15 K (vibrations below 60 cm^-1 counted as 60): 413.8 J/(mol K)
Rotational constants (GHz): 3.079, 0.602, 0.522